Computed conformers of ON[C@@]12CCCS[C@@H]1CCC[C@H]1OCN[C@@H]12 (isolated molecules, atoms numbered as in the SMILES, hydrogens last, from a machine-learned potential, ±0.004 eV)

| conformer | shape | ΔE (eV) |
| --- | --- | --- |
| 1 | H17-O1-N2-C3 92°; O1-N2-C3-C4 42°; N2 on C3 axial; C16 on C3 equatorial; C9 on C8 axial; hydrogen bond O1-H···N15 2.26 Å | 0.000 |
| 2 | H17-O1-N2-C3 70°; O1-N2-C3-C4 49°; hydrogen bond O1-H···N15 2.14 Å | 0.113 |
| 3 | H17-O1-N2-C3 -134°; O1-N2-C3-C4 -176°; N2 on C3 axial; C16 on C3 equatorial; C9 on C8 axial | 0.133 |